Calculated vibrations (isolated molecules, harmonic)

**C=C[C@H](OC(=O)CCCl)c1ccc(F)cc1, C12H12ClFO2**

Vibrational wavenumbers, cm⁻¹: 22, 29, 45, 60, 78, 82, 99, 125, 186, 195, 231, 268, 296, 325, 381, 418, 422, 454, 506, 552, 586, 602, 644, 662, 692, 742, 788, 799, 818, 832, 855, 874, 944, 950, 962, 963, 981, 1017, 1029, 1030, 1036, 1096, 1113, 1132, 1171, 1177, 1207, 1226, 1267, 1286, 1300, 1309, 1321, 1323, 1353, 1372, 1408, 1450, 1458, 1472, 1502, 1552, 1646, 1658, 1697, 1788, 3069, 3075, 3112, 3113, 3160, 3172, 3176, 3190, 3196, 3216, 3218, 3258
Zero-point energy: 135.5 kcal/mol
Entropy at 298.15 K (vibrations below 60 cm^-1 counted as 60): 537.9 J/(mol K)
Rotational constants (GHz): 0.635, 0.223, 0.186

**C=C[C@H](OC(=O)CCF)C(N)=O, C7H10FNO3**

Vibrational wavenumbers, cm⁻¹: 27, 48, 73, 88, 102, 113, 170, 207, 227, 314, 320, 364, 371, 438, 469, 533, 568, 593, 642, 669, 738, 748, 887, 894, 938, 946, 974, 1008, 1030, 1045, 1059, 1097, 1107, 1155, 1207, 1275, 1277, 1291, 1314, 1361, 1396, 1403, 1421, 1451, 1474, 1521, 1630, 1696, 1771, 1808, 3080, 3084, 3093, 3140, 3152, 3164, 3193, 3257, 3600, 3735
Zero-point energy: 108.3 kcal/mol
Entropy at 298.15 K (vibrations below 60 cm^-1 counted as 60): 471.4 J/(mol K)
Rotational constants (GHz): 1.327, 0.642, 0.556

**C=C[C@H](OC(=O)CCF)c1ccc(Cl)cc1, C12H12ClFO2**

Vibrational wavenumbers, cm⁻¹: 17, 32, 37, 50, 77, 98, 111, 147, 187, 195, 257, 273, 299, 327, 358, 407, 416, 457, 479, 538, 584, 600, 632, 645, 693, 734, 741, 844, 847, 860, 890, 909, 951, 961, 969, 986, 1006, 1020, 1037, 1040, 1076, 1115, 1119, 1122, 1135, 1197, 1218, 1226, 1258, 1283, 1290, 1317, 1322, 1353, 1372, 1411, 1434, 1442, 1454, 1460, 1514, 1530, 1624, 1645, 1697, 1797, 3059, 3077, 3078, 3127, 3142, 3160, 3172, 3187, 3195, 3213, 3215, 3257
Zero-point energy: 135.8 kcal/mol
Entropy at 298.15 K (vibrations below 60 cm^-1 counted as 60): 533.1 J/(mol K)
Rotational constants (GHz): 0.820, 0.217, 0.188

**C=C[C@H](OC(=O)CCF)c1cccs1, C10H11FO2S**

Vibrational wavenumbers, cm⁻¹: 17, 35, 41, 66, 80, 109, 129, 171, 205, 243, 275, 324, 355, 399, 470, 516, 556, 587, 603, 638, 674, 688, 717, 740, 786, 857, 877, 888, 907, 924, 950, 953, 1005, 1019, 1038, 1063, 1076, 1100, 1115, 1131, 1213, 1219, 1236, 1259, 1290, 1316, 1326, 1362, 1405, 1410, 1433, 1454, 1460, 1473, 1514, 1575, 1697, 1794, 3058, 3077, 3078, 3128, 3142, 3161, 3174, 3217, 3230, 3253, 3258
Zero-point energy: 120.9 kcal/mol
Entropy at 298.15 K (vibrations below 60 cm^-1 counted as 60): 501.5 J/(mol K)
Rotational constants (GHz): 0.800, 0.438, 0.337